# Tautomers, calculated (isolated molecules, 298.15 K, machine-learned potential, ±2 kJ/mol)

tautomer A,tautomer B,ΔH (A to B) (kJ/mol),ΔG (A to B) (kJ/mol)
O=[N+]([O-])C1CCC(C(F)F)C1,[O-][N+](O)=C1CCC(C(F)F)C1,45,43
CSC1CCCC(C(N)=O)N1,CSC1CCCC(=C(N)O)N1,101,101
CSC1CCCC(C(N)=O)N1,CSC1CCCC(C(=N)O)N1,53,54
CC(C)(C)CC=CC(=O)CC1CC1,CC(C)(C)C=CC=C(O)CC1CC1,34,34
CC(C)(C)CC=CC(=O)CC1CC1,CC(C)(C)C=CCC(O)=CC1CC1,44,45
CC(C)(C)CC=CC(=O)CC1CC1,CC(C)(C)C=CCC(=O)CC1CC1,10,10
CC(C)(C)CC=CC(=O)CC1CC1,CC(C)(C)CC=CC(O)=CC1CC1,29,30
CC(=O)NCCCB(O)O,C=C(O)NCCCB(O)O,121,125
CC(=O)NCCCB(O)O,CC(O)=NCCCB(O)O,76,72